Relaxed molecules: calculated positions (Å); atoms in the order of the SMILES, hydrogens last

C=CC(C)=[N+]=[N-]:

atom x y z
C1 -0.82 -0.90 1.45
C2 0.23 -0.95 0.61
C3 0.48 0.03 -0.42
C4 -0.40 1.21 -0.68
N5 1.53 -0.13 -1.17
N6 2.45 -0.27 -1.84
H7 -0.95 -1.67 2.20
H8 -1.55 -0.11 1.40
H9 0.94 -1.76 0.69
H10 -0.46 1.86 0.20
H11 -1.42 0.89 -0.92
H12 -0.02 1.80 -1.51

Bonds of each atom but hydrogen, with their lengths:
C1: C2 1.35, H7 1.08, H8 1.08
C2: C1 1.35, C3 1.44, H9 1.08
C3: C2 1.44, C4 1.49, N5 1.30
C4: C3 1.49, H10 1.10, H11 1.10, H12 1.09
N5: C3 1.30, N6 1.15
N6: N5 1.15

C=C(COC)CO/C=C/C#N:

atom x y z
C1 1.10 0.76 2.48
C2 0.38 0.51 1.39
C3 -1.06 0.88 1.27
O4 -1.23 1.65 0.10
C5 -2.59 1.93 -0.15
C6 0.99 -0.15 0.19
O7 0.23 -1.34 -0.08
C8 0.59 -2.03 -1.16
C9 1.60 -1.75 -2.01
C10 1.84 -2.62 -3.11
N11 2.05 -3.32 -4.01
H12 2.13 0.45 2.56
H13 0.67 1.28 3.33
H14 -1.67 -0.02 1.21
H15 -1.38 1.45 2.15
H16 -3.16 1.00 -0.27
H17 -2.64 2.51 -1.06
H18 -3.02 2.51 0.67
H19 2.03 -0.42 0.38
H20 0.92 0.51 -0.67
H21 -0.03 -2.90 -1.30
H22 2.24 -0.89 -1.90

Bonds of each atom but hydrogen, with their lengths:
C1: C2 1.33, H12 1.08, H13 1.09
C2: C1 1.33, C3 1.49, C6 1.50
C3: C2 1.49, O4 1.41, H14 1.09, H15 1.10
O4: C3 1.41, C5 1.41
C5: O4 1.41, H16 1.10, H17 1.08, H18 1.09
C6: C2 1.50, O7 1.44, H19 1.09, H20 1.09
O7: C6 1.44, C8 1.33
C8: O7 1.33, C9 1.35, H21 1.08
C9: C8 1.35, C10 1.42, H22 1.08
C10: C9 1.42, N11 1.16
N11: C10 1.16

C8=C9 E: O7 and C10 on opposite sides

O=C(CCc1ccccc1)NCCO:

atom x y z
O1 -1.74 -1.76 -1.00
C2 -1.40 -1.46 0.14
C3 -2.21 -0.48 0.96
C4 -2.26 0.88 0.24
C5 -0.88 1.43 0.02
C6 -0.17 2.02 1.06
C7 1.14 2.47 0.87
C8 1.74 2.35 -0.38
C9 1.03 1.77 -1.43
C10 -0.27 1.31 -1.23
N11 -0.30 -1.96 0.74
C12 0.66 -2.75 0.00
C13 1.63 -1.88 -0.78
O14 2.34 -1.02 0.10
H15 -1.78 -0.36 1.96
H16 -3.22 -0.88 1.07
H17 -2.86 1.57 0.84
H18 -2.77 0.74 -0.71
H19 -0.63 2.12 2.03
H20 1.68 2.92 1.69
H21 2.75 2.70 -0.53
H22 1.50 1.67 -2.40
H23 -0.81 0.84 -2.04
H24 0.02 -1.52 1.58
H25 1.21 -3.37 0.71
H26 0.12 -3.40 -0.68
H27 2.36 -2.52 -1.29
H28 1.08 -1.31 -1.53
H29 2.03 -0.12 -0.03

Bonds of each atom but hydrogen, with their lengths:
O1: C2 1.23
C2: O1 1.23, C3 1.51, N11 1.35
C3: C2 1.51, C4 1.54, H15 1.10, H16 1.09
C4: C3 1.54, C5 1.50, H17 1.09, H18 1.09
C5: C4 1.50, C6 1.39, C10 1.40
C6: C5 1.39, C7 1.40, H19 1.08
C7: C6 1.40, C8 1.39, H20 1.08
C8: C7 1.39, C9 1.39, H21 1.08
C9: C8 1.39, C10 1.39, H22 1.08
C10: C5 1.40, C9 1.39, H23 1.08
N11: C2 1.35, C12 1.45, H24 1.00
C12: N11 1.45, C13 1.52, H25 1.09, H26 1.08
C13: C12 1.52, O14 1.42, H27 1.10, H28 1.09
O14: C13 1.42, H29 0.96

O=CN1C=CC=CC1:

atom x y z
O1 -1.92 -0.87 2.18
C2 -1.40 0.13 1.74
N3 -0.54 0.12 0.68
C4 0.04 1.30 0.22
C5 0.89 1.33 -0.81
C6 1.22 0.08 -1.49
C7 0.70 -1.08 -1.08
C8 -0.25 -1.19 0.07
H9 -1.57 1.13 2.14
H10 -0.26 2.18 0.77
H11 1.31 2.26 -1.13
H12 1.91 0.10 -2.32
H13 0.94 -2.00 -1.58
H14 0.14 -1.85 0.85
H15 -1.20 -1.64 -0.24

Bonds of each atom but hydrogen, with their lengths:
O1: C2 1.21
C2: O1 1.21, N3 1.37, H9 1.09
N3: C2 1.37, C4 1.39, C8 1.47
C4: N3 1.39, C5 1.34, H10 1.08
C5: C4 1.34, C6 1.46, H11 1.07
C6: C5 1.46, C7 1.34, H12 1.08
C7: C6 1.34, C8 1.50, H13 1.07
C8: N3 1.47, C7 1.50, H14 1.09, H15 1.10

C=COCC(=C)N:

atom x y z
C1 -2.05 0.86 -1.73
C2 -2.07 0.61 -0.42
O3 -1.04 0.18 0.35
C4 0.20 -0.01 -0.32
C5 1.21 -0.44 0.69
C6 2.02 -1.48 0.48
N7 1.30 0.42 1.79
H8 -1.18 0.75 -2.35
H9 -2.96 1.20 -2.19
H10 -2.96 0.73 0.18
H11 0.09 -0.77 -1.10
H12 0.50 0.93 -0.78
H13 2.79 -1.76 1.18
H14 1.93 -2.06 -0.43
H15 0.40 0.77 2.07
H16 1.81 0.05 2.57

Bonds of each atom but hydrogen, with their lengths:
C1: C2 1.33, H8 1.07, H9 1.07
C2: C1 1.33, O3 1.36, H10 1.08
O3: C2 1.36, C4 1.42
C4: O3 1.42, C5 1.49, H11 1.09, H12 1.09
C5: C4 1.49, C6 1.33, N7 1.40
C6: C5 1.33, H13 1.08, H14 1.08
N7: C5 1.40, H15 1.01, H16 1.00

C/C(C#N)=C/S:

atom x y z
C1 0.65 1.17 0.85
C2 -0.03 0.08 0.08
C3 -1.45 -0.05 0.24
N4 -2.59 -0.18 0.36
C5 0.61 -0.76 -0.75
S6 -0.04 -2.05 -1.71
H7 1.72 1.16 0.64
H8 0.51 1.03 1.92
H9 0.25 2.14 0.59
H10 1.68 -0.65 -0.88
H11 -1.32 -1.89 -1.34

Bonds of each atom but hydrogen, with their lengths:
C1: C2 1.50, H7 1.09, H8 1.09, H9 1.08
C2: C1 1.50, C3 1.43, C5 1.34
C3: C2 1.43, N4 1.15
N4: C3 1.15
C5: C2 1.34, S6 1.73, H10 1.08
S6: C5 1.73, H11 1.34

C2=C5 Z: C3 and S6 on the same side

COCCOCc1ccc(F)cc1:

atom x y z
C1 0.30 -2.82 -2.30
O2 -0.03 -1.81 -1.38
C3 -1.42 -1.80 -1.10
C4 -1.75 -0.71 -0.12
O5 -1.80 0.59 -0.69
C6 -0.52 1.18 -0.94
C7 0.27 1.40 0.32
C8 1.45 0.71 0.56
C9 2.17 0.90 1.73
C10 1.69 1.80 2.66
F11 2.37 1.99 3.80
C12 0.51 2.51 2.47
C13 -0.19 2.30 1.29
H14 -0.21 -2.67 -3.25
H15 0.04 -3.81 -1.91
H16 1.38 -2.77 -2.46
H17 -1.99 -1.65 -2.03
H18 -1.72 -2.77 -0.68
H19 -2.75 -0.89 0.27
H20 -1.04 -0.75 0.72
H21 0.05 0.57 -1.63
H22 -0.76 2.13 -1.41
H23 1.79 -0.01 -0.17
H24 3.09 0.37 1.93
H25 0.17 3.20 3.22
H26 -1.12 2.84 1.11

Bonds of each atom but hydrogen, with their lengths:
C1: O2 1.41, H14 1.09, H15 1.10, H16 1.09
O2: C1 1.41, C3 1.42
C3: O2 1.42, C4 1.50, H17 1.10, H18 1.10
C4: C3 1.50, O5 1.42, H19 1.09, H20 1.10
O5: C4 1.42, C6 1.43
C6: O5 1.43, C7 1.50, H21 1.08, H22 1.09
C7: C6 1.50, C8 1.39, C13 1.40
C8: C7 1.39, C9 1.39, H23 1.08
C9: C8 1.39, C10 1.38, H24 1.08
C10: C9 1.38, F11 1.34, C12 1.39
F11: C10 1.34
C12: C10 1.39, C13 1.39, H25 1.07
C13: C7 1.40, C12 1.39, H26 1.09

CC(=O)N[C@@H](O)[C@@H](O)CP(C)C:

atom x y z
C1 0.03 -3.20 -3.26
C2 -0.49 -2.42 -2.08
O3 -1.68 -2.43 -1.78
N4 0.42 -1.72 -1.37
C5 -0.03 -0.84 -0.31
O6 -0.78 -1.53 0.65
C7 1.20 -0.26 0.38
O8 2.06 0.33 -0.58
C9 0.83 0.73 1.48
P10 -0.01 2.25 0.84
C11 0.34 3.39 2.23
C12 -1.77 1.86 1.21
H13 -0.32 -4.23 -3.18
H14 -0.40 -2.78 -4.17
H15 1.11 -3.18 -3.33
H16 1.36 -1.60 -1.71
H17 -0.63 -0.04 -0.76
H18 -1.49 -1.95 0.15
H19 1.75 -1.09 0.81
H20 1.68 1.18 -0.82
H21 1.76 1.06 1.96
H22 0.22 0.23 2.24
H23 1.40 3.66 2.23
H24 -0.24 4.30 2.11
H25 0.10 2.93 3.20
H26 -2.38 2.73 1.00
H27 -2.11 1.03 0.59
H28 -1.90 1.58 2.26

Bonds of each atom but hydrogen, with their lengths:
C1: C2 1.51, H13 1.09, H14 1.09, H15 1.08
C2: C1 1.51, O3 1.23, N4 1.35
O3: C2 1.23
N4: C2 1.35, C5 1.45, H16 1.01
C5: N4 1.45, O6 1.40, C7 1.52, H17 1.10
O6: C5 1.40, H18 0.96
C7: C5 1.52, O8 1.42, C9 1.53, H19 1.08
O8: C7 1.42, H20 0.96
C9: C7 1.53, P10 1.85, H21 1.10, H22 1.10
P10: C9 1.85, C11 1.83, C12 1.84
C11: P10 1.83, H23 1.09, H24 1.09, H25 1.10
C12: P10 1.84, H26 1.08, H27 1.09, H28 1.09

C5 [C@@H]: H17, O6, C7 clockwise seen from N4
C7 [C@@H]: H19, O8, C9 clockwise seen from C5